Conformers, computed (gas phase, atoms numbered as in the SMILES, hydrogens last, ±0.4 kJ/mol):

C[C@](N)(C#N)CCN:

conformer	shape	energy above the lowest (kJ/mol)
1	C1-C2-N3-H12 -65°; C1-C2-C6-C7 169°; C2-C6-C7-N8 64°; C6-C7-N8-H18 -173°; hydrogen bond N3-H···N8 2.16 Å	0.00
2	C1-C2-N3-H12 -53°; C1-C2-C6-C7 -160°; C2-C6-C7-N8 -46°; C6-C7-N8-H18 -58°	5.36
3	C1-C2-N3-H12 -63°; C1-C2-C6-C7 -60°; C2-C6-C7-N8 -73°; C6-C7-N8-H18 -173°; hydrogen bond N8-H···N3 2.30 Å	9.20
4	C1-C2-N3-H12 -61°; C1-C2-C6-C7 63°; C2-C6-C7-N8 176°; C6-C7-N8-H18 69°	11.04
5	C1-C2-N3-H12 -61°; C1-C2-C6-C7 60°; C2-C6-C7-N8 176°; C6-C7-N8-H18 -61°	11.47

S/C=N\Cc1ccco1:

conformer	shape	energy above the lowest (kJ/mol)
1	H10-S1-C2-N3 -180°; C2-N3-C4-C5 180°; N3-C4-C5-C6 0°	0.00
2	H10-S1-C2-N3 -172°; C2-N3-C4-C5 -89°; N3-C4-C5-C6 104°	2.96
3	H10-S1-C2-N3 1°; C2-N3-C4-C5 -180°; N3-C4-C5-C6 0°	3.13
4	H10-S1-C2-N3 -175°; C2-N3-C4-C5 -93°; N3-C4-C5-C6 0°	3.38
5	H10-S1-C2-N3 19°; C2-N3-C4-C5 -92°; N3-C4-C5-C6 -100°	3.85

NC[C@H](CC(F)(F)F)C(N)=O:

conformer	shape	energy above the lowest (kJ/mol)
1	H12-N1-C2-C3 70°; N1-C2-C3-C4 -163°; C2-C3-C4-C5 88°; C3-C4-C5-F6 -59°; C2-C3-C9-N10 -44°; hydrogen bond N10-H···N1 2.03 Å	0.00
2	H12-N1-C2-C3 166°; N1-C2-C3-C4 54°; C2-C3-C4-C5 59°; C3-C4-C5-F6 170°; C2-C3-C9-N10 33°; hydrogen bond N10-H···N1 2.04 Å	1.67
3	H12-N1-C2-C3 66°; N1-C2-C3-C4 -166°; C2-C3-C4-C5 -52°; C3-C4-C5-F6 76°; C2-C3-C9-N10 -24°; hydrogen bond N10-H···N1 2.01 Å	5.97
4	H12-N1-C2-C3 170°; N1-C2-C3-C4 -178°; C2-C3-C4-C5 162°; C3-C4-C5-F6 57°; C2-C3-C9-N10 -104°	6.68
5	H12-N1-C2-C3 152°; N1-C2-C3-C4 179°; C2-C3-C4-C5 70°; C3-C4-C5-F6 171°; C2-C3-C9-N10 -82°	8.26

O=C[C@H](CF)C[N+](=O)[O-]:

conformer	shape	energy above the lowest (kJ/mol)
1	O1-C2-C3-C4 136°; C2-C3-C4-F5 -63°; C2-C3-C6-N7 -169°; C3-C6-N7-O8 27°	0.00
2	O1-C2-C3-C4 -21°; C2-C3-C4-F5 175°; C2-C3-C6-N7 64°; C3-C6-N7-O8 -33°	3.04
3	O1-C2-C3-C4 124°; C2-C3-C4-F5 61°; C2-C3-C6-N7 -173°; C3-C6-N7-O8 68°	5.12
4	O1-C2-C3-C4 174°; C2-C3-C4-F5 171°; C2-C3-C6-N7 64°; C3-C6-N7-O8 165°	5.23
5	O1-C2-C3-C4 167°; C2-C3-C4-F5 69°; C2-C3-C6-N7 66°; C3-C6-N7-O8 172°	5.51

C#C[C@]1(SC)[C@H](CC)O[C@]2(F)SCC[C@H]12:

conformer	shape	energy above the lowest (kJ/mol)
1	C2-C3-S4-C5 58°; C3-C6-C7-C8 177°	0.00
2	C2-C3-S4-C5 57°; C3-C6-C7-C8 70°	6.05
3	C2-C3-S4-C5 176°; C3-C6-C7-C8 176°	8.64
4	C2-C3-S4-C5 176°; C3-C6-C7-C8 70°	10.79
5	C2-C3-S4-C5 -56°; C3-C6-C7-C8 77°	12.00

C#C[C@]1(SC)[C@H](CC)O[C@@]2(F)SCC[C@H]12:

conformer	shape	energy above the lowest (kJ/mol)
1	C2-C3-S4-C5 -57°; C3-C6-C7-C8 177°	0.00
2	C2-C3-S4-C5 55°; C3-C6-C7-C8 69°	1.04
3	C2-C3-S4-C5 -50°; C3-C6-C7-C8 74°	4.72
4	C2-C3-S4-C5 171°; C3-C6-C7-C8 176°	6.28